# Heats of reaction, calculated (isolated molecules, 298.15 K, ±0.5 to 1.1 kcal/mol)

reaction	ΔH (kcal/mol)	ΔG (kcal/mol)
c1ccc(-c2cccc(-c3ccccc3)c2)cc1 + chlorine (ClCl) → Clc1ccc(-c2ccccc2)cc1-c1ccccc1 + hydrogen chloride (Cl)	-27.6	-27.5
c1ccc(-c2cccc(-c3ccccc3)c2)cc1 + chlorine (ClCl) → Clc1cccc(-c2cccc(-c3ccccc3)c2)c1 + hydrogen chloride (Cl)	-29.5	-29.1
c1ccc(-c2cccc(-c3ccccc3)c2)cc1 + nitric acid (O[N+](=O)[O-]) → O=[N+]([O-])c1c(-c2ccccc2)cccc1-c1ccccc1 + water (O)	-24.4	-22.9
c1ccc(-c2cccc(-c3ccccc3)c2)cc1 + nitric acid (O[N+](=O)[O-]) → O=[N+]([O-])c1cc(-c2ccccc2)cc(-c2ccccc2)c1 + water (O)	-30.7	-29.3
O=C(N[SiH3])NCO + chlorine (ClCl) → O=C(N[SiH3])NC(O)Cl + hydrogen chloride (Cl)	-31.3	-30.5
O=C(N[SiH3])NCO + water (O) → NCO + O=C(O)N[SiH3]	5.0	3.4
O=C(N[SiH3])NCO + water (O) → N[SiH3] + O=C(O)NCO	3.0	1.4
O=C(N[SiH3])NCO → O=CNC(=O)N[SiH3] + hydrogen ([H][H])	6.4	-1.9
CC(=O)OCNC(=O)c1cccc(O)c1 + nitric acid (O[N+](=O)[O-]) → CC(=O)OCNC(=O)c1cccc(O)c1[N+](=O)[O-] + water (O)	-27.9	-25.2
CC(=O)OCNC(=O)c1cccc(O)c1 + nitric acid (O[N+](=O)[O-]) → CC(=O)OCNC(=O)c1ccc([N+](=O)[O-])c(O)c1 + water (O)	-31.9	-29.8
CC(=O)OCNC(=O)c1cccc(O)c1 + water (O) → CC(=O)OCN + O=C(O)c1cccc(O)c1	4.5	2.0
CC(=O)OCNC(=O)c1cccc(O)c1 + chlorine (ClCl) → CC(=O)OC(Cl)NC(=O)c1cccc(O)c1 + hydrogen chloride (Cl)	-26.3	-25.6
CC(=O)OCNC(=O)c1cccc(O)c1 + methane (C) → CC(=O)OCNC=O + Cc1cccc(O)c1	9.3	5.7
CC(=O)OCNC(=O)c1cccc(O)c1 + chlorine (ClCl) → CC(=O)OCNC(=O)c1cccc(O)c1Cl + hydrogen chloride (Cl)	-27.3	-26.3
CC(=O)OCNC(=O)c1cccc(O)c1 + chlorine (ClCl) → O=C(CCl)OCNC(=O)c1cccc(O)c1 + hydrogen chloride (Cl)	-22.8	-21.7
CC(=O)OCNC(=O)c1cccc(O)c1 + chlorine (ClCl) → CC(=O)OCNC(=O)c1cc(O)cc(Cl)c1 + hydrogen chloride (Cl)	-28.7	-28.0
CC(=O)OC(C=O)CN(C)C + water (O) → CC(=O)OC(CN(C)C)C(O)O	-11.5	0.7
CC(=O)OC(C=O)CN(C)C + hydrogen ([H][H]) → CC(=O)OC(CO)CN(C)C	-21.5	-12.4
CC(=O)OC(C=O)CN(C)C + hydrogen peroxide (OO) → CC(=O)OC(CN(C)C)C(=O)O + water (O)	-87.2	-85.1
CC(=O)OC(C=O)CN(C)C + methanol (CO) → COC(O)C(CN(C)C)OC(C)=O	-16.3	-2.9
CC(=O)OC(C=O)CN(C)C + hydroxylamine (NO) → CC(=O)OC(C=NO)CN(C)C + water (O)	-13.1	-11.5
CC(=O)OC(C=O)CN(C)C + methylamine (CN) → CN=CC(CN(C)C)OC(C)=O + water (O)	-5.6	-4.2
CC(=O)OC(C=O)CN(C)C + chlorine (ClCl) → CC(=O)OC(C=O)C(Cl)N(C)C + hydrogen chloride (Cl)	-32.8	-32.3
CC(=O)OC(C=O)CN(C)C + methane (C) → CC(=O)OCCN(C)C + acetaldehyde (CC=O)	2.6	0.7
CS(=O)C1C=CNC=C1 + chlorine (ClCl) → O=S(CCl)C1C=CNC=C1 + hydrogen chloride (Cl)	-23.8	-23.3
CS(=O)C1C=CNC=C1 + hydrogen bromide (Br) → CS(=O)C1C=CNCC1Br	-9.1	1.8
CS(=O)C1C=CNC=C1 + hydrogen bromide (Br) → CS(=O)C1C=CNC(Br)C1	-12.1	-1.2
CS(=O)C1C=CNC=C1 + hydrogen chloride (Cl) → CS(=O)C1C=CNCC1Cl	-6.9	3.8
CS(=O)C1C=CNC=C1 + water (O) → CS(=O)C1C=CNCC1O	-5.4	6.5
CS(=O)C1C=CNC=C1 + hydrogen chloride (Cl) → CS(=O)C1C=CNC(Cl)C1	-10.0	0.9
CS(=O)C1C=CNC=C1 + bromine (BrBr) → CS(=O)C1C=CNC(Br)C1Br	-21.8	-10.1
CS(=O)C1C=CNC=C1 + water (O) → CS(=O)C1C=CNC(O)C1	-10.8	1.4
COC(=O)CC(=O)NCN(C)C + water (O) → CN(C)CNC(=O)CC(=O)O + methanol (CO)	5.5	4.4
COC(=O)CC(=O)NCN(C)C + methane (C) → CCC(=O)OC + CN(C)CNC=O	9.4	6.1
COC(=O)CC(=O)NCN(C)C + methane (C) → CCC(=O)NCN(C)C + methyl formate (COC=O)	10.2	7.3
COC(=O)CC(=O)NCN(C)C + chlorine (ClCl) → CN(C)CNC(=O)CC(=O)OCCl + hydrogen chloride (Cl)	-27.5	-26.8
COC(=O)CC(=O)NCN(C)C + water (O) → CN(C)CN + COC(=O)CC(=O)O	9.0	7.3
COC(=O)CC(=O)NCN(C)C + chlorine (ClCl) → COC(=O)CC(=O)NCN(C)CCl + hydrogen chloride (Cl)	-32.8	-32.4
COC(=O)COC(=O)C(N)Br + chlorine (ClCl) → COC(=O)C(Cl)OC(=O)C(N)Br + hydrogen chloride (Cl)	-23.6	-22.8
COC(=O)COC(=O)C(N)Br + water (O) → methanol (CO) + NC(Br)C(=O)OCC(=O)O	5.3	3.9
COC(=O)COC(=O)C(N)Br + methane (C) → CC(N)Br + COC(=O)COC=O	5.0	2.6
COC(=O)COC(=O)C(N)Br + hydrogen chloride (Cl) → COC(=O)COC(=O)C(N)Cl + hydrogen bromide (Br)	2.7	2.6
COC(=O)COC(=O)C(N)Br + water (O) → COC(=O)CO + NC(Br)C(=O)O	1.6	-0.4
COC(=O)COC(=O)C(N)Br + ammonia (N) → COC(=O)COC(=O)C(N)N + hydrogen bromide (Br)	2.9	3.3
COC(=O)COC(=O)C(N)Br + chlorine (ClCl) → COC(=O)COC(=O)C(N)(Cl)Br + hydrogen chloride (Cl)	-22.9	-21.9
COC(=O)COC(=O)C(N)Br + methane (C) → COC(=O)C(N)Br + methyl acetate (COC(C)=O)	1.2	-2.2
O=c1cc(-c2ccc([N+](=O)[O-])cc2)[nH]c(=O)[nH]1 + chlorine (ClCl) → O=c1cc(-c2ccc([N+](=O)[O-])cc2Cl)[nH]c(=O)[nH]1 + hydrogen chloride (Cl)	-25.7	-25.0
O=c1cc(-c2ccc([N+](=O)[O-])cc2)[nH]c(=O)[nH]1 + nitric acid (O[N+](=O)[O-]) → O=c1cc(-c2ccc([N+](=O)[O-])cc2[N+](=O)[O-])[nH]c(=O)[nH]1 + water (O)	-21.1	-19.5
O=c1cc(-c2ccc([N+](=O)[O-])cc2)[nH]c(=O)[nH]1 + chlorine (ClCl) → O=c1cc(-c2ccc([N+](=O)[O-])c(Cl)c2)[nH]c(=O)[nH]1 + hydrogen chloride (Cl)	-21.5	-20.9
O=c1cc(-c2ccc([N+](=O)[O-])cc2)[nH]c(=O)[nH]1 + 3 hydrogen ([H][H]) → Nc1ccc(-c2cc(=O)[nH]c(=O)[nH]2)cc1 + 2 water (O)	-112.9	-109.8
O=c1cc(-c2ccc([N+](=O)[O-])cc2)[nH]c(=O)[nH]1 + nitric acid (O[N+](=O)[O-]) → O=c1cc(-c2ccc([N+](=O)[O-])c([N+](=O)[O-])c2)[nH]c(=O)[nH]1 + water (O)	-17.3	-15.6
C=CCC=CCO + hydrogen chloride (Cl) → C=CCCC(Cl)CO	-17.6	-6.1
C=CCC=CCO + bromine (BrBr) → OCC=CCC(Br)CBr	-29.6	-17.8
C=CCC=CCO + hydrogen bromide (Br) → C=CCC(Br)CCO	-17.7	-6.2
C=CCC=CCO + 1,3-butadiene (C=CC=C) → OCC=CCC1CC=CCC1	-40.1	-25.2
C=CCC=CCO → C=CCC=CC=O + hydrogen ([H][H])	13.6	5.2
C=CCC=CCO + methane (C) → C=CCC=CC + methanol (CO)	5.0	3.0
C=CCC=CCO + methane (C) → propene (C=CC) + CC=CCO	1.9	0.0
C=CCC=CCO + hydrogen ([H][H]) → C=CCCCCO	-28.5	-19.6
C=CCC=CC(=O)CSC + hydrogen bromide (Br) → CSCC(=O)C=CCCCBr	-17.0	-6.0
C=CCC=CC(=O)CSC + bromine (BrBr) → CSCC(=O)C=CCC(Br)CBr	-29.2	-16.9
C=CCC=CC(=O)CSC + methane (C) → ethylene (C=C) + CCC=CC(=O)CSC	4.7	3.9
C=CCC=CC(=O)CSC + hydrogen ([H][H]) → CCCC=CC(=O)CSC	-30.4	-22.0
C=CCC=CC(=O)CSC + hydrogen chloride (Cl) → CSCC(=O)C=CCCCCl	-15.4	-4.0
C=CCC=CC(=O)CSC + 1,3-butadiene (C=CC=C) → C=CCC1CC=CCC1C(=O)CSC	-38.1	-22.5
C=CCC=CC(=O)CSC + hydrogen ([H][H]) → C=CCC=CC(O)CSC	-12.6	-3.4
C=CCC=CC(=O)CSC + bromine (BrBr) → C=CCC(Br)C(Br)C(=O)CSC	-26.2	-14.1
COCCC(=O)ON=COC(F)(F)F + hydrogen ([H][H]) → COCCC(=O)ONCOC(F)(F)F	-21.7	-12.4
COCCC(=O)ON=COC(F)(F)F + methane (C) → CC(=O)ON=COC(F)(F)F + CCOC	2.1	-1.1
COCCC(=O)ON=COC(F)(F)F + chlorine (ClCl) → O=C(CCOCCl)ON=COC(F)(F)F + hydrogen chloride (Cl)	-30.1	-29.4
COCCC(=O)ON=COC(F)(F)F + methane (C) → CCC(=O)ON=COC(F)(F)F + dimethyl ether (COC)	6.6	4.9
COCCC(=O)ON=COC(F)(F)F + chlorine (ClCl) → COC(Cl)CC(=O)ON=COC(F)(F)F + hydrogen chloride (Cl)	-32.9	-31.9
O=S(=O)(NCBr)c1cccc(CO)c1 + hydrogen chloride (Cl) → O=S(=O)(NCCl)c1cccc(CO)c1 + hydrogen bromide (Br)	2.7	2.3
O=S(=O)(NCBr)c1cccc(CO)c1 + nitric acid (O[N+](=O)[O-]) → O=[N+]([O-])c1cc(CO)cc(S(=O)(=O)NCBr)c1 + water (O)	-28.4	-26.7
O=S(=O)(NCBr)c1cccc(CO)c1 + methane (C) → methanol (CO) + Cc1cccc(S(=O)(=O)NCBr)c1	4.2	1.7
O=S(=O)(NCBr)c1cccc(CO)c1 + chlorine (ClCl) → O=S(=O)(NCBr)c1cccc(C(O)Cl)c1 + hydrogen chloride (Cl)	-32.6	-31.5
O=S(=O)(NCBr)c1cccc(CO)c1 + chlorine (ClCl) → O=S(=O)(NC(Cl)Br)c1cccc(CO)c1 + hydrogen chloride (Cl)	-23.9	-23.1
O=S(=O)(NCBr)c1cccc(CO)c1 + nitric acid (O[N+](=O)[O-]) → O=[N+]([O-])c1c(CO)cccc1S(=O)(=O)NCBr + water (O)	-25.6	-22.7
O=S(=O)(NCBr)c1cccc(CO)c1 + chlorine (ClCl) → O=S(=O)(NCBr)c1cccc(CO)c1Cl + hydrogen chloride (Cl)	-23.6	-22.9
O=S(=O)(NCBr)c1cccc(CO)c1 + chlorine (ClCl) → O=S(=O)(NCBr)c1cc(CO)ccc1Cl + hydrogen chloride (Cl)	-27.2	-26.2